Reaction enthalpies from bond strengths, computed (gas phase, 298.15 K, bond dissociation enthalpies in kJ/mol, from a machine-learned potential, ±2 kJ/mol)

CC(C)c1ccc(CN)nn1 + Cl → CCl + CCc1ccc(CN)nn1
Broken: C-C in CC(C)c1ccc(CN)nn1 324.7, Cl-H in Cl 431.1
Formed: C-Cl in CCl 349.7, C-H in CCc1ccc(CN)nn1 369.3
ΔH = 755.8 - 719.0 = 36.8 kJ/mol